**Isomers (computed, gas phase, 298.15 K)**

C3H4F3N (±0.17 kcal/mol)

| isomer | ΔH relative to the lowest isomer listed (kcal/mol) |
| --- | --- |
| C/N=C\C(F)(F)F | 3.3 |
| C/N=C/C(F)(F)F | 0.0 |

C6H10OS (±0.4 kcal/mol)

| isomer | ΔH relative to the lowest isomer listed (kcal/mol) |
| --- | --- |
| C#CC[C@H](O)CSC | 22.1 |
| COC(=S)CC1CC1 | 11.3 |
| CC(=S)OCC1CC1 | 8.4 |
| C=CCCC(=S)OC | 5.1 |
| C=C(C)COC(C)=S | 0.0 |

C12H24N4Si (±0.7 kcal/mol)

| isomer | ΔH relative to the lowest isomer listed (kcal/mol) |
| --- | --- |
| C[Si](C)(C)[C@H]1CCC[C@@H]1CCCc1nnn[nH]1 | 20.7 |
| C[Si](C)(C)[C@H]1CCC[C@H](NCc2ncn[nH]2)C1 | 0.0 |